Conformers (calculated, gas phase, atoms numbered as in the SMILES, hydrogens last, ±0.004 eV)

COC(=O)OCCc1c(CN(C(=O)O)c2nnn[nH]2)n[nH]c1CO:

{"conformer": "1", "shape": "C1-O2-C3-O4 -1°; O2-C3-O5-C6 -170°; C3-O5-C6-C7 95°; O5-C6-C7-C8 -53°; C6-C7-C8-C9 93°; hydrogen bond O14-H···N16 1.72 Å; hydrogen bond N19-H···N20 1.97 Å", "relative_energy_ev": 0.000}
{"conformer": "2", "shape": "C1-O2-C3-O4 0°; O2-C3-O5-C6 179°; C3-O5-C6-C7 173°; O5-C6-C7-C8 -61°; C6-C7-C8-C9 104°; hydrogen bond N19-H···O13 2.05 Å", "relative_energy_ev": 0.123}
{"conformer": "3", "shape": "C1-O2-C3-O4 179°; O2-C3-O5-C6 178°; C3-O5-C6-C7 -91°; O5-C6-C7-C8 72°; C6-C7-C8-C9 73°; hydrogen bond O14-H···N16 1.72 Å; hydrogen bond N19-H···N20 2.00 Å", "relative_energy_ev": 0.180}
{"conformer": "4", "shape": "C1-O2-C3-O4 0°; O2-C3-O5-C6 179°; C3-O5-C6-C7 -79°; O5-C6-C7-C8 166°; C6-C7-C8-C9 90°; hydrogen bond N19-H···N20 1.98 Å; hydrogen bond O24-H···O4 1.91 Å", "relative_energy_ev": 0.203}
{"conformer": "5", "shape": "C1-O2-C3-O4 1°; O2-C3-O5-C6 -173°; C3-O5-C6-C7 76°; O5-C6-C7-C8 57°; C6-C7-C8-C9 -178°; hydrogen bond N19-H···O13 2.06 Å", "relative_energy_ev": 0.226}

COC(=O)OCCc1cccnc1:

{"conformer": "1", "shape": "C1-O2-C3-O4 -1°; O2-C3-O5-C6 178°; C3-O5-C6-C7 -81°; O5-C6-C7-C8 180°; C6-C7-C8-C9 -85°", "relative_energy_ev": 0.000}
{"conformer": "2", "shape": "C1-O2-C3-O4 -3°; O2-C3-O5-C6 -172°; C3-O5-C6-C7 98°; O5-C6-C7-C8 -62°; C6-C7-C8-C9 -86°", "relative_energy_ev": 0.006}
{"conformer": "3", "shape": "C1-O2-C3-O4 0°; O2-C3-O5-C6 179°; C3-O5-C6-C7 -81°; O5-C6-C7-C8 -178°; C6-C7-C8-C9 93°", "relative_energy_ev": 0.011}
{"conformer": "4", "shape": "C1-O2-C3-O4 0°; O2-C3-O5-C6 -179°; C3-O5-C6-C7 176°; O5-C6-C7-C8 -66°; C6-C7-C8-C9 81°", "relative_energy_ev": 0.012}
{"conformer": "5", "shape": "C1-O2-C3-O4 0°; O2-C3-O5-C6 179°; C3-O5-C6-C7 -173°; O5-C6-C7-C8 65°; C6-C7-C8-C9 -81°", "relative_energy_ev": 0.013}

COC(=O)OCNN[C@@H]1CN[C@@H]1C(N)=O:

{"conformer": "1", "shape": "C1-O2-C3-O4 0°; O2-C3-O5-C6 179°; C3-O5-C6-N7 -62°; O5-C6-N7-N8 -65°; C6-N7-N8-C9 81°; hydrogen bond N14-H···O4 2.21 Å", "relative_energy_ev": 0.000}
{"conformer": "2", "shape": "C1-O2-C3-O4 0°; O2-C3-O5-C6 -179°; C3-O5-C6-N7 69°; O5-C6-N7-N8 63°; C6-N7-N8-C9 -95°", "relative_energy_ev": 0.113}
{"conformer": "3", "shape": "C1-O2-C3-O4 170°; O2-C3-O5-C6 170°; C3-O5-C6-N7 -75°; O5-C6-N7-N8 92°; C6-N7-N8-C9 -171°; hydrogen bond N7-H···O15 2.10 Å; hydrogen bond N8-H···O4 2.01 Å", "relative_energy_ev": 0.125}
{"conformer": "4", "shape": "C1-O2-C3-O4 0°; O2-C3-O5-C6 -178°; C3-O5-C6-N7 -73°; O5-C6-N7-N8 -60°; C6-N7-N8-C9 -167°", "relative_energy_ev": 0.211}
{"conformer": "5", "shape": "C1-O2-C3-O4 0°; O2-C3-O5-C6 179°; C3-O5-C6-N7 -73°; O5-C6-N7-N8 -57°; C6-N7-N8-C9 -89°", "relative_energy_ev": 0.272}